# Isomers (calculated, isolated molecules, 298.15 K, ±0.2 kcal/mol)

## C10H14O2

isomer,relative enthalpy (kcal/mol)
C=C[C@@H](CCO)O/C=C\C#CC,0.0
C=C[C@@H](CCO)O/C=C/C#CC,2.3

## C7H5NO2

isomer,relative enthalpy (kcal/mol)
C#C[C@@H]1COC(=O)[C@H]1C#N,0.0
C#C[C@@H]1COC(=O)[C@@H]1C#N,0.7